# Computed conformers (gas phase, atoms numbered as in the SMILES, hydrogens last, ±0.1 kcal/mol)

## C/C(=C/CCl)c1ccc(N)cc1

| conformer | shape | energy above the lowest (kcal/mol) |
| --- | --- | --- |
| 1 | C2-C3-C4-Cl5 -108°; C1-C2-C6-C7 -128°; C8-C9-N10-H21 25° | 0.00 |
| 2 | C2-C3-C4-Cl5 111°; C1-C2-C6-C7 81°; C8-C9-N10-H21 156° | 1.34 |

## C/C(=C\CCl)c1ccc(N)cc1

| conformer | shape | energy above the lowest (kcal/mol) |
| --- | --- | --- |
| 1 | C2-C3-C4-Cl5 111°; C1-C2-C6-C7 31°; C8-C9-N10-H21 -26° | 0.00 |
| 2 | C2-C3-C4-Cl5 -94°; C1-C2-C6-C7 -149°; C8-C9-N10-H21 25° | 0.15 |